Tautomeric equilibria, computed (gas phase, 298.15 K, machine-learned potential, ±0.02 eV)

{"tautomer_a": "C=C(O)OCC(C)CC#N", "tautomer_b": "CC(=O)OCC(C)CC#N", "delta_h_a_to_b_ev": -1.141, "delta_g_a_to_b_ev": -1.144, "b_at_equilibrium": ">99"}
{"tautomer_a": "C#CC1=C(O)CCC(SC)C1", "tautomer_b": "C#CC1CC(SC)CCC1=O", "delta_h_a_to_b_ev": -0.050, "delta_g_a_to_b_ev": -0.054, "b_at_equilibrium": 89}
{"tautomer_a": "C#CC1CC(SC)CC=C1O", "tautomer_b": "C#CC1CC(SC)CCC1=O", "delta_h_a_to_b_ev": -0.398, "delta_g_a_to_b_ev": -0.402, "b_at_equilibrium": ">99"}
{"tautomer_a": "O=C(O)C1CCCC(=C(O)O)N1", "tautomer_b": "O=C(O)C1CCCC(C(=O)O)N1", "delta_h_a_to_b_ev": -0.895, "delta_g_a_to_b_ev": -0.870, "b_at_equilibrium": ">99"}
{"tautomer_a": "OC(O)=C1CCCC(=C(O)O)N1", "tautomer_b": "O=C(O)C1CCCC(C(=O)O)N1", "delta_h_a_to_b_ev": -2.202, "delta_g_a_to_b_ev": -2.144, "b_at_equilibrium": ">99"}
{"tautomer_a": "CSCCc1cccc(N=C(C)O)c1", "tautomer_b": "CSCCc1cccc(NC(C)=O)c1", "delta_h_a_to_b_ev": -0.434, "delta_g_a_to_b_ev": -0.453, "b_at_equilibrium": ">99"}
{"tautomer_a": "C=C(O)Nc1cccc(CCSC)c1", "tautomer_b": "CSCCc1cccc(NC(C)=O)c1", "delta_h_a_to_b_ev": -1.052, "delta_g_a_to_b_ev": -1.079, "b_at_equilibrium": ">99"}